## Bonds broken and formed, computed (gas phase, 298.15 K, bond dissociation enthalpies in kcal/mol, machine-learned potential, ±0.5 kcal/mol)

CCC1NC(=O)NC1=O + F → CF + CC1NC(=O)NC1=O
Broken: C-C in CCC1NC(=O)NC1=O 91.3, F-H in F 136.3
Formed: C-F in CF 110.3, C-H in CC1NC(=O)NC1=O 102.9
ΔH = 227.6 - 213.2 = 14.4 kcal/mol

O=[N+]([O-])CCO + OO → O=[N+]([O-])C(O)CO + O
Broken: C-H in O=[N+]([O-])CCO 98.9, O-O in OO 50.1
Formed: C-O in O=[N+]([O-])C(O)CO 97.1, H-O in O 118.6
ΔH = 149.0 - 215.7 = -66.7 kcal/mol

CC(CN)C1CC1 + C → CC(C)(CN)C1CC1 + [H][H]
Broken: C-H in CC(CN)C1CC1 96.3, C-H in C 104.7
Formed: C-C in CC(C)(CN)C1CC1 85.5, H-H in [H][H] 104.1
ΔH = 201.0 - 189.6 = 11.4 kcal/mol

ON1CCOC(Cl)C1 + N → NO + ClC1CNCCO1
Broken: O-N in ON1CCOC(Cl)C1 63.1, N-H in N 107.2
Formed: O-N in NO 63.6, N-H in ClC1CNCCO1 97.0
ΔH = 170.3 - 160.6 = 9.7 kcal/mol

CCC(C)CCC1CC1 + CCl → CC1CC1 + CCC(C)CCCl
Broken: C-C in CCC(C)CCC1CC1 98.0, C-Cl in CCl 83.6
Formed: C-C in CC1CC1 98.5, C-Cl in CCC(C)CCCl 85.2
ΔH = 181.6 - 183.7 = -2.1 kcal/mol